# Conformers (calculated, gas phase, atoms numbered as in the SMILES, hydrogens last, ±0.1 kcal/mol)

## CC#C[C@H]1CC[C@H](C(=O)OC)C1=O

conformer,shape,energy above the lowest (kcal/mol)
1,C6-C7-C8-O9 -35°; C7-C8-O10-C11 175°,0.00
2,C6-C7-C8-O9 -28°; C7-C8-O10-C11 175°,0.20
3,C6-C7-C8-O9 119°; C7-C8-O10-C11 -178°,0.82
4,C6-C7-C8-O9 -25°; C7-C8-O10-C11 -1°,6.56

## CC#C[C@H]1CC[C@@H](C(=O)OC)C1=O

conformer,shape,energy above the lowest (kcal/mol)
1,C6-C7-C8-O9 30°; C7-C8-O10-C11 -176°,0.00
2,C6-C7-C8-O9 22°; C7-C8-O10-C11 -176°,0.03
3,C6-C7-C8-O9 20°; C7-C8-O10-C11 -176°,0.04
4,C6-C7-C8-O9 -122°; C7-C8-O10-C11 177°,0.81
5,C6-C7-C8-O9 -124°; C7-C8-O10-C11 177°,0.82

## COC#C[C@H]1N[C@H]1C(C)(C)C

conformer,shape,energy above the lowest (kcal/mol)
1,N6-C7-C8-C9 24°,0.00
2,N6-C7-C8-C9 -95°,0.13

## C=C[C@H](N/C=C/CN)[C@H]1CO1

conformer,shape,energy above the lowest (kcal/mol)
1,C1-C2-C3-N4 -118°; C2-C3-N4-C5 69°; C3-N4-C5-C6 16°; C5-C6-C7-N8 -118°; C6-C7-N8-H21 63°,0.00
2,C1-C2-C3-N4 -128°; C2-C3-N4-C5 66°; C3-N4-C5-C6 142°; C5-C6-C7-N8 3°; C6-C7-N8-H21 -59°,0.32
3,C1-C2-C3-N4 -130°; C2-C3-N4-C5 65°; C3-N4-C5-C6 143°; C5-C6-C7-N8 13°; C6-C7-N8-H21 68°,0.42
4,C1-C2-C3-N4 -144°; C2-C3-N4-C5 76°; C3-N4-C5-C6 -15°; C5-C6-C7-N8 -114°; C6-C7-N8-H21 -168°; hydrogen bond N4-H···O11 2.18 Å,0.54
5,C1-C2-C3-N4 -123°; C2-C3-N4-C5 165°; C3-N4-C5-C6 -16°; C5-C6-C7-N8 -121°; C6-C7-N8-H21 64°,1.07

## C=C[C@H](N/C=C\CN)[C@@H]1CO1

conformer,shape,energy above the lowest (kcal/mol)
1,C1-C2-C3-N4 -126°; C2-C3-N4-C5 62°; C3-N4-C5-C6 156°; C5-C6-C7-N8 -46°; C6-C7-N8-H21 179°; hydrogen bond N4-H···N8 2.11 Å,0.00
2,C1-C2-C3-N4 -123°; C2-C3-N4-C5 177°; C3-N4-C5-C6 -160°; C5-C6-C7-N8 51°; C6-C7-N8-H21 178°; hydrogen bond N4-H···N8 2.14 Å,0.22
3,C1-C2-C3-N4 -124°; C2-C3-N4-C5 178°; C3-N4-C5-C6 -147°; C5-C6-C7-N8 -38°; C6-C7-N8-H21 -177°; hydrogen bond N4-H···N8 2.16 Å,1.56
4,C1-C2-C3-N4 120°; C2-C3-N4-C5 -59°; C3-N4-C5-C6 -154°; C5-C6-C7-N8 -42°; C6-C7-N8-H21 -58°; hydrogen bond N4-H···N8 2.14 Å,1.78
5,C1-C2-C3-N4 -118°; C2-C3-N4-C5 174°; C3-N4-C5-C6 -149°; C5-C6-C7-N8 -89°; C6-C7-N8-H21 51°,2.85

## FC(F)(F)O[C@H]1CC[C@H](C(F)(F)F)C1

conformer,shape,energy above the lowest (kcal/mol)
1,F1-C2-O5-C6 176°; C2-O5-C6-C7 148°; C8-C9-C10-F11 -56°,0.00
2,F1-C2-O5-C6 62°; C2-O5-C6-C7 101°; C8-C9-C10-F11 60°,0.37
3,F1-C2-O5-C6 55°; C2-O5-C6-C7 154°; C8-C9-C10-F11 179°,1.17
4,F1-C2-O5-C6 80°; C2-O5-C6-C7 -43°; C8-C9-C10-F11 -179°,4.27
5,F1-C2-O5-C6 37°; C2-O5-C6-C7 -87°; C8-C9-C10-F11 -178°,4.79